# Conformers of CO/C(C)=N\C[N+](=O)[O-], computed (gas phase, atoms numbered as in the SMILES, hydrogens last, machine-learned potential, ±0.4 kJ/mol)

conformer  shape                                                relative energy (kJ/mol)
1          C1-O2-C3-C4 12°; C3-N5-C6-N7 69°; N5-C6-N7-O8 -180°  0.00
2          C1-O2-C3-C4 -1°; C3-N5-C6-N7 180°; N5-C6-N7-O8 85°   3.95